Bond lengths and angles, calculated (isolated molecules, atoms numbered as in the SMILES, hydrogens last)

O=[N+]([O-])[C@H]1[C@H]2CCC[C@H]21:

bond: length (Å)
O1=N2: 1.222
N2-O3: 1.223
N2-C4: 1.478
C4-C5: 1.490
C5-C6: 1.515
C6-C7: 1.538
C7-C8: 1.538
C8-C9: 1.515
C9-C4: 1.490
C9-C5: 1.524

angle: value (degrees)
O1-N2-O3: 125.1
O1-N2-C4: 117.4
O3-N2-C4: 117.4
N2-C4-C5: 121.6
N2-C4-C9: 121.6
C5-C4-C9: 61.5
C4-C5-C6: 118.7
C4-C5-C9: 59.2
C6-C5-C9: 107.9
C5-C6-C7: 105.7
C6-C7-C8: 105.8
C7-C8-C9: 105.7
C8-C9-C4: 118.7
C8-C9-C5: 107.9

O=[N+]([O-])[C@@H]1[C@H]2CCC[C@H]21:

bond: length (Å)
O1=N2: 1.223
N2-O3: 1.223
N2-C4: 1.460
C4-C5: 1.505
C5-C6: 1.514
C6-C7: 1.538
C7-C8: 1.538
C8-C9: 1.513
C9-C4: 1.506
C9-C5: 1.498

angle: value (degrees)
O1-N2-O3: 125.0
O1-N2-C4: 116.7
O3-N2-C4: 118.2
N2-C4-C5: 116.4
N2-C4-C9: 116.3
C5-C4-C9: 59.7
C4-C5-C6: 115.5
C4-C5-C9: 60.2
C6-C5-C9: 108.2
C5-C6-C7: 104.6
C6-C7-C8: 105.2
C7-C8-C9: 104.6
C8-C9-C4: 115.5
C8-C9-C5: 108.2

OC[C@H]1[C@@H]2CCC[C@H]12:

bond: length (Å)
O1-C2: 1.421
C2-C3: 1.498
C3-C4: 1.502
C4-C5: 1.514
C5-C6: 1.537
C6-C7: 1.537
C7-C8: 1.514
C8-C3: 1.508
C8-C4: 1.510

angle: value (degrees)
O1-C2-C3: 112.6
C2-C3-C4: 118.2
C2-C3-C8: 117.6
C4-C3-C8: 60.2
C3-C4-C5: 117.3
C3-C4-C8: 60.1
C5-C4-C8: 107.9
C4-C5-C6: 104.7
C5-C6-C7: 105.1
C6-C7-C8: 104.6
C7-C8-C3: 117.5
C7-C8-C4: 107.9
C3-C8-C4: 59.7

OC[C@@H]1[C@@H]2CCC[C@H]12:

bond: length (Å)
O1-C2: 1.424
C2-C3: 1.500
C3-C4: 1.511
C4-C5: 1.517
C5-C6: 1.544
C6-C7: 1.543
C7-C8: 1.516
C8-C3: 1.506
C8-C4: 1.509

angle: value (degrees)
O1-C2-C3: 111.4
C2-C3-C4: 123.4
C2-C3-C8: 125.2
C4-C3-C8: 60.0
C3-C4-C5: 119.7
C3-C4-C8: 59.8
C5-C4-C8: 108.5
C4-C5-C6: 106.9
C5-C6-C7: 106.8
C6-C7-C8: 106.8
C7-C8-C3: 120.1
C7-C8-C4: 108.7
C3-C8-C4: 60.1

C=C(C)C1=CCCS1(=O)=O:

bond: length (Å)
C1=C2: 1.340
C2-C3: 1.501
C2-C4: 1.461
C4=C5: 1.339
C5-C6: 1.505
C6-C7: 1.526
C7-S8: 1.787
S8=O9: 1.435
S8=O10: 1.433
S8-C4: 1.776

angle: value (degrees)
C1-C2-C3: 122.0
C1-C2-C4: 121.7
C3-C2-C4: 116.3
C2-C4-C5: 128.1
C2-C4-S8: 122.4
C5-C4-S8: 109.4
C4-C5-C6: 117.5
C5-C6-C7: 107.1
C6-C7-S8: 105.6
C7-S8-O9: 109.6
C7-S8-O10: 110.4
C7-S8-C4: 94.3
O9-S8-O10: 119.1
O9-S8-C4: 108.8

CC(=O)NC1=CCCS1(=O)=O:

bond: length (Å)
C1-C2: 1.506
C2=O3: 1.212
C2-N4: 1.377
N4-C5: 1.383
C5=C6: 1.335
C6-C7: 1.510
C7-C8: 1.532
C8-S9: 1.779
S9=O10: 1.434
S9=O11: 1.436
S9-C5: 1.768

angle: value (degrees)
C1-C2-O3: 123.7
C1-C2-N4: 114.3
O3-C2-N4: 122.0
C2-N4-C5: 124.6
N4-C5-C6: 133.2
N4-C5-S9: 115.3
C6-C5-S9: 111.4
C5-C6-C7: 114.9
C6-C7-C8: 107.8
C7-C8-S9: 105.0
C8-S9-O10: 110.0
C8-S9-O11: 112.7
C8-S9-C5: 93.4
O10-S9-O11: 118.8